Computed conformers of COc1ccc(C/C(O)=C/N)cc1 (gas phase, atoms numbered as in the SMILES, hydrogens last, ±0.1 kcal/mol):

conformer	shape	energy above the lowest (kcal/mol)
1	C1-O2-C3-C4 0°; C5-C6-C7-C8 94°; C6-C7-C8-O9 179°; C7-C8-O9-H21 -180°; C8-C10-N11-H23 -123°	0.00
2	C1-O2-C3-C4 -1°; C5-C6-C7-C8 -58°; C6-C7-C8-O9 -56°; C7-C8-O9-H21 30°; C8-C10-N11-H23 -141°	1.25